# Reaction enthalpies from bond strengths (calculated, gas phase, 298.15 K, bond dissociation enthalpies in kJ/mol, machine-learned potential, ±2 kJ/mol)

C#CCCC(C=O)OC(C)=O + Cl -> C#CCCC(Cl)C=O + CC(=O)O
Broken: C-O in C#CCCC(C=O)OC(C)=O 332, Cl-H in Cl 431
Formed: C-Cl in C#CCCC(Cl)C=O 312, O-H in CC(=O)O 457
ΔH = 763 - 769 = -6 kJ/mol